Conformers (computed, gas phase, atoms numbered as in the SMILES, hydrogens last, ±0.004 eV)

Cc1ccc(CC(=S)B(O)O)cc1:

conformer: shape | energy above the lowest (eV)
1: C4-C5-C6-C7 -80°; C5-C6-C7-S8 99°; C6-C7-B9-O10 -10°; C7-B9-O10-H21 -179°; C7-B9-O11-H22 1° | 0.000
2: C4-C5-C6-C7 -99°; C5-C6-C7-S8 -100°; C6-C7-B9-O10 -170°; C7-B9-O10-H21 -1°; C7-B9-O11-H22 178° | 0.000
3: C4-C5-C6-C7 80°; C5-C6-C7-S8 -100°; C6-C7-B9-O10 -171°; C7-B9-O10-H21 -1°; C7-B9-O11-H22 179° | 0.000
4: C4-C5-C6-C7 -85°; C5-C6-C7-S8 -1°; C6-C7-B9-O10 -180°; C7-B9-O10-H21 0°; C7-B9-O11-H22 0° | 0.193
5: C4-C5-C6-C7 -104°; C5-C6-C7-S8 -120°; C6-C7-B9-O10 -133°; C7-B9-O10-H21 -179°; C7-B9-O11-H22 178° | 0.318

COCS[C@H]1CC[C@H](F)CCOC1:

1: C1-O2-C3-S4 -69°; O2-C3-S4-C5 -61°; C3-S4-C5-C6 -160° | 0.000
2: C1-O2-C3-S4 69°; O2-C3-S4-C5 77°; C3-S4-C5-C6 163° | 0.032
3: C1-O2-C3-S4 70°; O2-C3-S4-C5 65°; C3-S4-C5-C6 80° | 0.034
4: C1-O2-C3-S4 -69°; O2-C3-S4-C5 -68°; C3-S4-C5-C6 -49° | 0.043
5: C1-O2-C3-S4 -70°; O2-C3-S4-C5 -72°; C3-S4-C5-C6 -52° | 0.044

CC(=O)c1sncc1C(C)(C)CO:

1: C1-C2-C4-S5 -21°; C7-C8-C9-C10 128°; C8-C9-C12-O13 58°; C9-C12-O13-H26 -78° | 0.000
2: C1-C2-C4-S5 -10°; C7-C8-C9-C10 -116°; C8-C9-C12-O13 -64°; C9-C12-O13-H26 -68° | 0.011
3: C1-C2-C4-S5 7°; C7-C8-C9-C10 117°; C8-C9-C12-O13 56°; C9-C12-O13-H26 72° | 0.036
4: C1-C2-C4-S5 8°; C7-C8-C9-C10 -121°; C8-C9-C12-O13 -64°; C9-C12-O13-H26 -167° | 0.039
5: C1-C2-C4-S5 -17°; C7-C8-C9-C10 -112°; C8-C9-C12-O13 63°; C9-C12-O13-H26 169° | 0.039

C[C@H](Oc1cnncc1CCO)C(=O)N[C@@H]1CCCSCC1:

1: C1-C2-O3-C4 177°; C2-O3-C4-C5 -11°; C8-C9-C10-C11 96°; C9-C10-C11-O12 62°; C10-C11-O12-H33 50°; hydrogen bond N15-H···O12 2.06 Å | 0.000
2: C1-C2-O3-C4 -174°; C2-O3-C4-C5 -25°; C8-C9-C10-C11 93°; C9-C10-C11-O12 76°; C10-C11-O12-H33 -70°; hydrogen bond O12-H···O14 1.91 Å | 0.161
3: C1-C2-O3-C4 99°; C2-O3-C4-C5 -101°; C8-C9-C10-C11 -93°; C9-C10-C11-O12 175°; C10-C11-O12-H33 144° | 0.284
4: C1-C2-O3-C4 -174°; C2-O3-C4-C5 103°; C8-C9-C10-C11 -65°; C9-C10-C11-O12 -53°; C10-C11-O12-H33 69°; hydrogen bond N15-H···O12 2.25 Å | 0.303
5: C1-C2-O3-C4 124°; C2-O3-C4-C5 -120°; C8-C9-C10-C11 80°; C9-C10-C11-O12 166°; C10-C11-O12-H33 -83°; hydrogen bond O12-H···O14 2.03 Å | 0.317

CCOc1nnc(/N=C/[C@H](C#N)[C@](CC)(CC=O)c2cnsn2)o1:

1: C1-C2-O3-C4 80°; C2-O3-C4-N5 1°; N6-C7-N8-C9 35°; N8-C9-C10-C11 -140°; C9-C10-C13-C14 -63° | 0.000
2: C1-C2-O3-C4 -80°; C2-O3-C4-N5 -1°; N6-C7-N8-C9 28°; N8-C9-C10-C11 -143°; C9-C10-C13-C14 -177° | 0.124
3: C1-C2-O3-C4 180°; C2-O3-C4-N5 1°; N6-C7-N8-C9 -24°; N8-C9-C10-C11 -122°; C9-C10-C13-C14 -145° | 0.124
4: C1-C2-O3-C4 79°; C2-O3-C4-N5 2°; N6-C7-N8-C9 178°; N8-C9-C10-C11 -128°; C9-C10-C13-C14 -60° | 0.144
5: C1-C2-O3-C4 -180°; C2-O3-C4-N5 0°; N6-C7-N8-C9 30°; N8-C9-C10-C11 -141°; C9-C10-C13-C14 77° | 0.171

CCOc1nnc(/N=C\[C@H](C#N)[C@](CC)(CC=O)c2cnsn2)o1:

1: C1-C2-O3-C4 -78°; C2-O3-C4-N5 -2°; N6-C7-N8-C9 24°; N8-C9-C10-C11 -93°; C9-C10-C13-C14 -57° | 0.000
2: C1-C2-O3-C4 -81°; C2-O3-C4-N5 -1°; N6-C7-N8-C9 -27°; N8-C9-C10-C11 -121°; C9-C10-C13-C14 -56° | 0.061
3: C1-C2-O3-C4 -79°; C2-O3-C4-N5 -3°; N6-C7-N8-C9 -18°; N8-C9-C10-C11 -127°; C9-C10-C13-C14 49° | 0.086
4: C1-C2-O3-C4 -79°; C2-O3-C4-N5 -4°; N6-C7-N8-C9 41°; N8-C9-C10-C11 -121°; C9-C10-C13-C14 169° | 0.090
5: C1-C2-O3-C4 -80°; C2-O3-C4-N5 0°; N6-C7-N8-C9 -158°; N8-C9-C10-C11 -145°; C9-C10-C13-C14 180° | 0.143